Tautomers, computed (gas phase, 298.15 K, ±2 kJ/mol)

tautomer A: tautomer B | ΔH (A to B) (kJ/mol) | ΔG (A to B) (kJ/mol)
- N=C(O)C=CC=Cc1ccc(F)c(Br)c1: NC(=O)C=CC=Cc1ccc(F)c(Br)c1 | -45 | -48
- OB(O)c1scc2c1N(CN=c1cns[nH]1)CCC2: OB(O)c1scc2c1N(CNc1cnsn1)CCC2 | -90 | -86
- CN(C)C(=N)C(O)NCCN: CN(C)C(N)C(=O)NCCN | -59 | -59
- CN(C)C(N)C(O)=NCCN: CN(C)C(N)C(=O)NCCN | -48 | -51
- CN(C)C(N)=C(O)NCCN: CN(C)C(N)C(=O)NCCN | -97 | -100